Bond lengths and angles (calculated, isolated molecules, atoms numbered as in the SMILES, hydrogens last):

**O=[N+]([O-])[C@@H]1CCN(Cc2ccccc2)C1**

bond: length (Å)
O1=N2: 1.221
N2-O3: 1.222
N2-C4: 1.499
C4-C5: 1.535
C5-C6: 1.523
C6-N7: 1.458
N7-C8: 1.453
C8-C9: 1.506
C9:C10: 1.391
C10:C11: 1.393
C11:C12: 1.389
C12:C13: 1.393
C13:C14: 1.388
N7-C15: 1.457
C15-C4: 1.537
C14:C9: 1.396
C4-H16: 1.083
C5-H17: 1.088
C5-H18: 1.086
C6-H19: 1.089
C6-H20: 1.100
C8-H21: 1.092
C8-H22: 1.102
C10-H23: 1.083
C11-H24: 1.081
C12-H25: 1.081
C13-H26: 1.081
C14-H27: 1.082
C15-H28: 1.101
C15-H29: 1.087

angle: value (degrees)
O1-N2-O3: 125.2
O1-N2-C4: 117.2
O3-N2-C4: 117.6
N2-C4-C5: 112.0
N2-C4-C15: 108.8
C5-C4-C15: 105.0
C4-C5-C6: 103.7
C5-C6-N7: 102.2
C6-N7-C8: 113.4
C6-N7-C15: 104.4
C8-N7-C15: 112.8
N7-C8-C9: 111.6
C8-C9-C10: 121.0
C8-C9-C14: 119.9

**O=[N+]([O-])[C@@H]1CCN(c2ccccc2)C1**

bond: length (Å)
O1=N2: 1.221
N2-O3: 1.219
N2-C4: 1.512
C4-C5: 1.515
C5-C6: 1.532
C6-N7: 1.461
N7-C8: 1.384
C8:C9: 1.403
C9:C10: 1.388
C10:C11: 1.390
C11:C12: 1.389
C12:C13: 1.389
N7-C14: 1.447
C14-C4: 1.518
C13:C8: 1.403
C4-H15: 1.086
C5-H16: 1.085
C5-H17: 1.089
C6-H18: 1.090
C6-H19: 1.093
C9-H20: 1.080
C10-H21: 1.081
C11-H22: 1.080
C12-H23: 1.081
C13-H24: 1.080
C14-H25: 1.088
C14-H26: 1.099

angle: value (degrees)
O1-N2-O3: 125.3
O1-N2-C4: 115.8
O3-N2-C4: 118.9
N2-C4-C5: 111.9
N2-C4-C14: 108.2
C5-C4-C14: 103.6
C4-C5-C6: 104.4
C5-C6-N7: 104.3
C6-N7-C8: 120.8
C6-N7-C14: 111.7
C8-N7-C14: 121.0
N7-C8-C9: 120.3
N7-C8-C13: 121.2
C9-C8-C13: 118.4

**O=[N+]([O-])[C@@H]1CCNC1**

bond: length (Å)
O1=N2: 1.222
N2-O3: 1.222
N2-C4: 1.496
C4-C5: 1.532
C5-C6: 1.535
C6-N7: 1.463
N7-C8: 1.456
C8-C4: 1.555
C4-H9: 1.084
C5-H10: 1.089
C5-H11: 1.087
C6-H12: 1.090
C6-H13: 1.087
N7-H14: 1.013
C8-H15: 1.090
C8-H16: 1.086

angle: value (degrees)
O1-N2-O3: 125.1
O1-N2-C4: 117.5
O3-N2-C4: 117.3
N2-C4-C5: 111.6
N2-C4-C8: 109.0
C5-C4-C8: 104.5
C4-C5-C6: 103.7
C5-C6-N7: 105.5
C6-N7-C8: 104.2
N7-C8-C4: 106.8

**O=[N+]([O-])N1CC[C@@H](Br)C1**

bond: length (Å)
O1=N2: 1.224
N2-O3: 1.223
N2-N4: 1.359
N4-C5: 1.467
C5-C6: 1.528
C6-C7: 1.523
C7-Br8: 1.952
C7-C9: 1.518
C9-N4: 1.459
C5-H10: 1.086
C5-H11: 1.088
C6-H12: 1.092
C6-H13: 1.086
C7-H14: 1.084
C9-H15: 1.094
C9-H16: 1.085

angle: value (degrees)
O1-N2-O3: 126.3
O1-N2-N4: 116.4
O3-N2-N4: 117.2
N2-N4-C5: 118.9
N2-N4-C9: 117.3
C5-N4-C9: 113.5
N4-C5-C6: 102.5
C5-C6-C7: 104.0
C6-C7-Br8: 110.3
C6-C7-C9: 103.5
Br8-C7-C9: 110.4
C7-C9-N4: 101.7

**O=[N+]([O-])N1CC[C@@H](CO)C1**

bond: length (Å)
O1=N2: 1.225
N2-O3: 1.224
N2-N4: 1.358
N4-C5: 1.460
C5-C6: 1.522
C6-C7: 1.530
C7-C8: 1.508
C8-O9: 1.419
C7-C10: 1.532
C10-N4: 1.466
C5-H11: 1.086
C5-H12: 1.092
C6-H13: 1.087
C6-H14: 1.092
C7-H15: 1.092
C8-H16: 1.094
C8-H17: 1.095
O9-H18: 0.958
C10-H19: 1.086
C10-H20: 1.090

angle: value (degrees)
O1-N2-O3: 126.1
O1-N2-N4: 116.6
O3-N2-N4: 117.2
N2-N4-C5: 117.8
N2-N4-C10: 118.7
C5-N4-C10: 113.4
N4-C5-C6: 101.1
C5-C6-C7: 103.4
C6-C7-C8: 113.8
C6-C7-C10: 103.9
C8-C7-C10: 112.7
C7-C8-O9: 107.3
C7-C10-N4: 102.9

**O=[N+]([O-])N1CCCC1**

bond: length (Å)
O1=N2: 1.225
N2-O3: 1.225
N2-N4: 1.358
N4-C5: 1.461
C5-C6: 1.523
C6-C7: 1.530
C7-C8: 1.529
C8-N4: 1.468
C5-H9: 1.086
C5-H10: 1.092
C6-H11: 1.087
C6-H12: 1.090
C7-H13: 1.090
C7-H14: 1.087
C8-H15: 1.087
C8-H16: 1.089

angle: value (degrees)
O1-N2-O3: 126.1
O1-N2-N4: 116.7
O3-N2-N4: 117.2
N2-N4-C5: 117.9
N2-N4-C8: 118.6
C5-N4-C8: 113.4
N4-C5-C6: 101.2
C5-C6-C7: 103.0
C6-C7-C8: 103.9
C7-C8-N4: 102.7